Calculated enthalpies of isomers (gas phase, 298.15 K, ±0.2 kcal/mol):

**C13H14FNO5S3**

| isomer | enthalpy above the lowest of these (kcal/mol) |
| --- | --- |
| C#C[C@@]1(SC)CS[C@@]1(OC#N)S(=O)(=O)[C@](F)(CCC=O)C(C)=O | 0.0 |
| C#C[C@@]1(SC)CS[C@]1(OC#N)S(=O)(=O)[C@@](F)(CCC=O)C(C)=O | 0.6 |
| C#C[C@@]1(SC)CS[C@]1(OC#N)S(=O)(=O)[C@](F)(CCC=O)C(C)=O | 1.5 |
| C#C[C@@]1(SC)CS[C@@]1(OC#N)S(=O)(=O)[C@@](F)(CCC=O)C(C)=O | 2.0 |

**C10H8ClNO4**

| isomer | enthalpy above the lowest of these (kcal/mol) |
| --- | --- |
| O=C(/C=C/[C@@H](O)Cl)c1ccc([N+](=O)[O-])cc1 | 0.0 |
| O=C(/C=C\[C@@H](O)Cl)c1ccc([N+](=O)[O-])cc1 | 0.7 |

**C8H7F3O2**

| isomer | enthalpy above the lowest of these (kcal/mol) |
| --- | --- |
| CC#C[C@@H](C=O)/C=C/OC(F)(F)F | 0.0 |
| CC#C[C@@H](C=O)/C=C\OC(F)(F)F | 0.3 |

**C5H6ClN**

| isomer | enthalpy above the lowest of these (kcal/mol) |
| --- | --- |
| CC#C/C=N\CCl | 0.0 |
| CC#C/C=N/CCl | 0.2 |